# Deprotonation enthalpies of C=CCC(=O)C=CCBr, calculated (isolated molecules, 298.15 K, ±0.02 eV)

| ion formed | atom | deprotonation enthalpy (eV) |
| --- | --- | --- |
| C=C[CH-]C(=O)C=CCBr | C | 14.829 |